# Calculated conformers (gas phase, atoms numbered as in the SMILES, hydrogens last, machine-learned potential, ±0.4 kJ/mol)

## CN[C@@]1(S(C)(=O)=O)CC[C@H](NC(=O)c2cnccn2)CC1

{"conformer": "1", "shape": "C1-N2-C3-S4 114°; N2-C3-S4-C5 -48°; C9-C10-N11-C12 147°; C10-N11-C12-O13 -4°; N11-C12-C14-C15 177°; N2 on C3 equatorial; S4 on C3 axial; N11 on C10 equatorial", "relative_energy_kj_per_mol": 0.00}
{"conformer": "2", "shape": "C1-N2-C3-S4 67°; N2-C3-S4-C5 171°; C9-C10-N11-C12 80°; C10-N11-C12-O13 0°; N11-C12-C14-C15 -178°", "relative_energy_kj_per_mol": 6.18}
{"conformer": "3", "shape": "C1-N2-C3-S4 -64°; N2-C3-S4-C5 -63°; C9-C10-N11-C12 -71°; C10-N11-C12-O13 -3°; N11-C12-C14-C15 179°", "relative_energy_kj_per_mol": 7.84}
{"conformer": "4", "shape": "C1-N2-C3-S4 56°; N2-C3-S4-C5 48°; C9-C10-N11-C12 152°; C10-N11-C12-O13 -2°; N11-C12-C14-C15 177°", "relative_energy_kj_per_mol": 9.33}
{"conformer": "5", "shape": "C1-N2-C3-S4 170°; N2-C3-S4-C5 61°; C9-C10-N11-C12 80°; C10-N11-C12-O13 5°; N11-C12-C14-C15 -179°; hydrogen bond N2-H···O7 2.28 Å", "relative_energy_kj_per_mol": 10.02}

## CN[C@@]1(S(C)(=O)=O)CC[C@@H](NC(=O)c2cnccn2)CC1

{"conformer": "1", "shape": "C1-N2-C3-S4 -86°; N2-C3-S4-C5 -53°; C9-C10-N11-C12 -164°; C10-N11-C12-O13 -2°; N11-C12-C14-C15 -180°; N2 on C3 equatorial; S4 on C3 axial; N11 on C10 axial", "relative_energy_kj_per_mol": 0.00}
{"conformer": "2", "shape": "C1-N2-C3-S4 61°; N2-C3-S4-C5 44°; C9-C10-N11-C12 -132°; C10-N11-C12-O13 2°; N11-C12-C14-C15 -178°; N2 on C3 equatorial; S4 on C3 axial; N11 on C10 axial", "relative_energy_kj_per_mol": 3.56}
{"conformer": "3", "shape": "C1-N2-C3-S4 -174°; N2-C3-S4-C5 63°; C9-C10-N11-C12 -70°; C10-N11-C12-O13 1°; N11-C12-C14-C15 -180°", "relative_energy_kj_per_mol": 11.12}
{"conformer": "4", "shape": "C1-N2-C3-S4 65°; N2-C3-S4-C5 56°; C9-C10-N11-C12 -159°; C10-N11-C12-O13 0°; N11-C12-C14-C15 -179°", "relative_energy_kj_per_mol": 11.47}
{"conformer": "5", "shape": "C1-N2-C3-S4 -53°; N2-C3-S4-C5 -48°; C9-C10-N11-C12 -160°; C10-N11-C12-O13 -1°; N11-C12-C14-C15 -179°", "relative_energy_kj_per_mol": 12.92}

## CC#C[C@H]1CCC=C[C@@H]1CC#N

{"conformer": "1", "shape": "C8-C9-C10-C11 62°", "relative_energy_kj_per_mol": 0.00}
{"conformer": "2", "shape": "C8-C9-C10-C11 -61°", "relative_energy_kj_per_mol": 0.25}
{"conformer": "3", "shape": "C8-C9-C10-C11 172°", "relative_energy_kj_per_mol": 5.98}
{"conformer": "4", "shape": "C8-C9-C10-C11 161°", "relative_energy_kj_per_mol": 7.08}
{"conformer": "5", "shape": "C8-C9-C10-C11 58°", "relative_energy_kj_per_mol": 7.73}

## C[S@](=O)CC(=O)O/N=C/[N+](=O)[O-]

{"conformer": "1", "shape": "C1-S2-C4-C5 66°; S2-C4-C5-O6 -93°; C4-C5-O7-N8 7°; C5-O7-N8-C9 -164°; N8-C9-N10-O11 3°", "relative_energy_kj_per_mol": 0.00}
{"conformer": "2", "shape": "C1-S2-C4-C5 64°; S2-C4-C5-O6 -86°; C4-C5-O7-N8 -177°; C5-O7-N8-C9 169°; N8-C9-N10-O11 -1°", "relative_energy_kj_per_mol": 1.84}
{"conformer": "3", "shape": "C1-S2-C4-C5 -73°; S2-C4-C5-O6 83°; C4-C5-O7-N8 177°; C5-O7-N8-C9 -179°; N8-C9-N10-O11 0°", "relative_energy_kj_per_mol": 5.07}
{"conformer": "4", "shape": "C1-S2-C4-C5 -75°; S2-C4-C5-O6 80°; C4-C5-O7-N8 174°; C5-O7-N8-C9 177°; N8-C9-N10-O11 -6°", "relative_energy_kj_per_mol": 5.15}

18
C[S@](=O)CC(=O)O/N=C/[N+](=O)[O-] conformer 1, 0.00 kJ/mol
C -2.1937 -1.2790 -1.5918
S -1.5181 0.3031 -1.0853
O -0.1501 0.3768 -1.6422
C -1.3554 -0.0785 0.7043
C -0.3353 -1.1577 0.9020
O -0.5802 -2.3248 0.9651
O 0.9950 -0.7962 0.9340
N 1.1997 0.5782 0.9316
C 2.4001 0.8238 0.6254
N 2.7961 2.2312 0.6062
O 1.9888 3.0802 0.9260
O 3.9539 2.4186 0.2547
H -2.3055 -1.2145 -2.6712
H -3.1653 -1.4239 -1.1225
H -1.5077 -2.0801 -1.3260
H -2.3181 -0.4403 1.0555
H -1.0821 0.8570 1.1792
H 3.1780 0.1261 0.3552

18
C[S@](=O)CC(=O)O/N=C/[N+](=O)[O-] conformer 2, 1.84 kJ/mol
C 0.6316 -0.7099 -2.9813
S 0.9408 0.8986 -2.2522
O 1.9170 0.6981 -1.1617
C -0.6981 1.1238 -1.4594
C -0.9082 0.0885 -0.3982
O -1.3369 -1.0108 -0.5564
O -0.4637 0.6012 0.8008
N -0.5652 -0.3295 1.8331
C 0.0569 0.1246 2.8359
N 0.0520 -0.6953 4.0490
O -0.5523 -1.7471 4.0553
O 0.6887 -0.2095 4.9771
H 1.5593 -0.9862 -3.4763
H 0.3829 -1.4288 -2.2045
H -0.1720 -0.6282 -3.7111
H -0.6784 2.1271 -1.0427
H -1.4619 1.0339 -2.2280
H 0.6077 1.0496 2.9208

18
C[S@](=O)CC(=O)O/N=C/[N+](=O)[O-] conformer 3, 5.07 kJ/mol
C 1.8081 1.6345 -2.1032
S 2.3300 0.4590 -0.8548
O 3.5620 -0.1812 -1.3547
C 0.9998 -0.7670 -1.1623
C -0.3162 -0.2777 -0.6440
O -1.0759 0.4508 -1.1973
O -0.4975 -0.7774 0.6363
N -1.6744 -0.3045 1.2129
C -1.7728 -0.7867 2.3775
N -2.9539 -0.4088 3.1566
O -3.7810 0.3294 2.6651
O -2.9841 -0.9040 4.2776
H 2.4918 2.4770 -2.0394
H 0.7860 1.9530 -1.9081
H 1.8929 1.1529 -3.0754
H 1.3335 -1.6604 -0.6420
H 0.9455 -0.9367 -2.2349
H -1.0938 -1.4522 2.8901

18
C[S@](=O)CC(=O)O/N=C/[N+](=O)[O-] conformer 4, 5.15 kJ/mol
C -0.0703 2.7268 -1.7902
S -0.7457 2.4226 -0.1584
O -0.7021 3.7033 0.5736
C 0.6866 1.4648 0.4752
C 0.7037 0.0857 -0.1057
O 1.1002 -0.2313 -1.1813
O 0.1298 -0.7852 0.8071
N -0.0008 -2.0690 0.2809
C -0.4615 -2.8280 1.1809
N -0.6791 -4.2305 0.8195
O -0.5215 -4.5803 -0.3309
O -1.0138 -4.9369 1.7636
H 0.1559 1.7797 -2.2763
H -0.8297 3.2717 -2.3448
H 0.8237 3.3370 -1.6757
H 1.5926 2.0030 0.2074
H 0.5446 1.4515 1.5521
H -0.7127 -2.5851 2.2029

## C[S@](=O)CC(=O)O/N=C\[N+](=O)[O-]

{"conformer": "1", "shape": "C1-S2-C4-C5 68°; S2-C4-C5-O6 -83°; C4-C5-O7-N8 -174°; C5-O7-N8-C9 -180°; N8-C9-N10-O11 -123°", "relative_energy_kj_per_mol": 0.00}
{"conformer": "2", "shape": "C1-S2-C4-C5 67°; S2-C4-C5-O6 -83°; C4-C5-O7-N8 -176°; C5-O7-N8-C9 177°; N8-C9-N10-O11 -121°", "relative_energy_kj_per_mol": 0.03}
{"conformer": "3", "shape": "C1-S2-C4-C5 -65°; S2-C4-C5-O6 -75°; C4-C5-O7-N8 -179°; C5-O7-N8-C9 168°; N8-C9-N10-O11 -67°", "relative_energy_kj_per_mol": 1.69}
{"conformer": "4", "shape": "C1-S2-C4-C5 -75°; S2-C4-C5-O6 81°; C4-C5-O7-N8 175°; C5-O7-N8-C9 179°; N8-C9-N10-O11 -80°", "relative_energy_kj_per_mol": 1.87}

18
C[S@](=O)CC(=O)O/N=C\[N+](=O)[O-] conformer 1, 0.00 kJ/mol
C -2.4349 1.8576 0.7777
S -2.3502 0.1484 0.2403
O -1.6593 -0.6044 1.3068
C -1.1325 0.3852 -1.1108
C 0.1999 0.7577 -0.5369
O 0.5543 1.8481 -0.2135
O 0.9513 -0.3883 -0.4136
N 2.1529 -0.1497 0.2430
C 2.8416 -1.2064 0.3456
N 2.4478 -2.5340 -0.1521
O 2.4333 -3.4119 0.6951
O 2.2032 -2.6551 -1.3377
H -1.4441 2.2086 1.0554
H -3.0980 1.8574 1.6392
H -2.8590 2.4650 -0.0201
H -1.0873 -0.5656 -1.6345
H -1.4964 1.1751 -1.7632
H 3.7774 -1.1877 0.8793

18
C[S@](=O)CC(=O)O/N=C\[N+](=O)[O-] conformer 2, 0.03 kJ/mol
C -0.1657 1.2016 2.8975
S 0.9678 1.4939 1.5384
O 0.1860 2.1203 0.4530
C 1.2237 -0.2575 1.0604
C -0.0446 -0.8310 0.5066
O -0.9545 -1.2786 1.1315
O -0.0004 -0.7239 -0.8642
N -1.1865 -1.1442 -1.4570
C -1.1511 -0.9860 -2.7120
N -0.0237 -0.4135 -3.4645
O -0.2968 0.5852 -4.1095
O 1.0513 -0.9805 -3.4091
H -1.0403 0.6632 2.5417
H -0.4423 2.1884 3.2603
H 0.3467 0.6451 3.6805
H 2.0115 -0.2438 0.3122
H 1.5333 -0.8103 1.9440
H -2.0142 -1.2283 -3.3098

18
C[S@](=O)CC(=O)O/N=C\[N+](=O)[O-] conformer 3, 1.69 kJ/mol
C -0.2900 -0.1251 -2.0506
S 1.3723 -0.7957 -2.1438
O 1.2627 -2.1129 -2.8004
C 1.5466 -1.1847 -0.3585
C 1.5256 0.0522 0.4808
O 2.3973 0.8508 0.6021
O 0.2700 0.1684 1.0623
N 0.1678 1.3110 1.8543
C -1.0378 1.5296 2.1702
N -2.1712 0.6982 1.7337
O -2.4513 0.7049 0.5488
O -2.7414 0.0876 2.6213
H -0.9526 -0.8586 -1.5961
H -0.5882 0.0668 -3.0783
H -0.2908 0.8049 -1.4848
H 0.7508 -1.8835 -0.1116
H 2.5213 -1.6583 -0.2780
H -1.2911 2.3444 2.8285

18
C[S@](=O)CC(=O)O/N=C\[N+](=O)[O-] conformer 4, 1.87 kJ/mol
C 1.7209 -0.4654 2.6214
S 0.0147 -0.7286 2.1378
O -0.4477 -1.9420 2.8393
C 0.3778 -1.2743 0.4231
C 0.7586 -0.1071 -0.4333
O 1.8279 0.4121 -0.4995
O -0.3633 0.3200 -1.1169
N -0.1139 1.4782 -1.8573
C -1.1532 1.8244 -2.4895
N -2.4282 1.0927 -2.4318
O -2.5231 0.0932 -3.1190
O -3.2809 1.5761 -1.7081
H 2.1880 0.2513 1.9487
H 1.7008 -0.0822 3.6382
H 2.2296 -1.4271 2.5906
H 1.1887 -1.9973 0.4660
H -0.5447 -1.7389 0.0863
H -1.1519 2.7149 -3.0963

## CCOC(F)(F)[C@]1(/C=N/O)CCCCC[C@H]1SC

{"conformer": "1", "shape": "C1-C2-O3-C4 -174°; C2-O3-C4-F5 -56°; O3-C4-C7-C8 -176°; C4-C7-C8-N9 -145°; C8-N9-O10-H25 -177°", "relative_energy_kj_per_mol": 0.00}
{"conformer": "2", "shape": "C1-C2-O3-C4 -175°; C2-O3-C4-F5 -54°; O3-C4-C7-C8 -171°; C4-C7-C8-N9 -136°; C8-N9-O10-H25 -179°", "relative_energy_kj_per_mol": 0.50}
{"conformer": "3", "shape": "C1-C2-O3-C4 -175°; C2-O3-C4-F5 61°; O3-C4-C7-C8 59°; C4-C7-C8-N9 -144°; C8-N9-O10-H25 -178°", "relative_energy_kj_per_mol": 0.69}
{"conformer": "4", "shape": "C1-C2-O3-C4 -169°; C2-O3-C4-F5 -50°; O3-C4-C7-C8 64°; C4-C7-C8-N9 -141°; C8-N9-O10-H25 -180°", "relative_energy_kj_per_mol": 2.10}
{"conformer": "5", "shape": "C1-C2-O3-C4 180°; C2-O3-C4-F5 -56°; O3-C4-C7-C8 -172°; C4-C7-C8-N9 -138°; C8-N9-O10-H25 -177°", "relative_energy_kj_per_mol": 7.50}